Reaction energies (computed, gas phase, 298.15 K, ±0.5 to 1.1 kcal/mol)

reaction	ΔH (kcal/mol)
CC(=O)Oc1cccc2ccc(C(C)(C)C)cc12 + O[N+](=O)[O-] -> CC(=O)Oc1cccc2cc([N+](=O)[O-])c(C(C)(C)C)cc12 + O	-23.1
CC(=O)Oc1cccc2ccc(C(C)(C)C)cc12 + O -> CC(=O)O + CC(C)(C)c1ccc2cccc(O)c2c1	-2.1
CS(=O)CCN=O + ClCl -> CS(=O)CC(Cl)N=O + Cl	-26.3
CS(=O)CCN=O + C -> CCS(C)=O + CN=O	2.5
CCN(C)C=CCF + Cl -> CCN(C)C(Cl)CCF	-15.0
CCN(C)C=CCF + Br -> CCN(C)C(Br)CCF	-16.5
CCCc1cccc(Br)c1 + Cl -> CCCc1cccc(Cl)c1 + Br	1.1
CCCc1cccc(Br)c1 + ClCl -> CCC(Cl)c1cccc(Br)c1 + Cl	-29.9
CC(=O)OC1CC(C(C)C)CO1 + ClCl -> CC(=O)OC1CC(C(C)(C)Cl)CO1 + Cl	-32.9
CC(=O)OC1CC(C(C)C)CO1 + C -> CC + CCC1COC(OC(C)=O)C1	4.6
CC(=O)Oc1cc2ccc(C)cc2o1 + ClCl -> CC(=O)Oc1oc2cc(C)ccc2c1Cl + Cl	-25.6
CC(=O)Oc1cc2ccc(C)cc2o1 + ClCl -> CC(=O)Oc1cc2c(Cl)cc(C)cc2o1 + Cl	-29.6